Conformers (calculated, isolated molecules, atoms numbered as in the SMILES, hydrogens last, ±0.4 kJ/mol):

OC[C@H]([SiH3])CCl

conformer	shape	relative energy (kJ/mol)
1	H7-O1-C2-C3 173°; O1-C2-C3-Si4 54°; C2-C3-C5-Cl6 -66°	0.00
2	H7-O1-C2-C3 -171°; O1-C2-C3-Si4 -171°; C2-C3-C5-Cl6 70°	2.04
3	H7-O1-C2-C3 63°; O1-C2-C3-Si4 39°; C2-C3-C5-Cl6 61°	4.30
4	H7-O1-C2-C3 70°; O1-C2-C3-Si4 -174°; C2-C3-C5-Cl6 71°	4.63
5	H7-O1-C2-C3 179°; O1-C2-C3-Si4 -179°; C2-C3-C5-Cl6 178°	6.41

OCC([SiH3])CO

conformer	shape	relative energy (kJ/mol)
1	H7-O1-C2-C3 -47°; O1-C2-C3-Si4 -163°; C2-C3-C5-O6 -59°; C3-C5-O6-H16 175°; hydrogen bond O1-H···O6 1.98 Å	0.00
2	H7-O1-C2-C3 -52°; O1-C2-C3-Si4 -48°; C2-C3-C5-O6 -61°; C3-C5-O6-H16 175°; hydrogen bond O1-H···O6 2.07 Å	0.29
3	H7-O1-C2-C3 -50°; O1-C2-C3-Si4 -169°; C2-C3-C5-O6 -59°; C3-C5-O6-H16 -71°; hydrogen bond O1-H···O6 2.02 Å	0.47
4	H7-O1-C2-C3 -58°; O1-C2-C3-Si4 -50°; C2-C3-C5-O6 -58°; C3-C5-O6-H16 -74°; hydrogen bond O1-H···O6 2.10 Å	0.57
5	H7-O1-C2-C3 175°; O1-C2-C3-Si4 171°; C2-C3-C5-O6 -73°; C3-C5-O6-H16 176°	5.15

OC[C@H]([SiH3])Cc1ccc(F)cc1

conformer	shape	relative energy (kJ/mol)
1	H13-O1-C2-C3 -180°; O1-C2-C3-Si4 58°; C2-C3-C5-C6 -59°; C3-C5-C6-C7 102°	0.00
2	H13-O1-C2-C3 175°; O1-C2-C3-Si4 -176°; C2-C3-C5-C6 63°; C3-C5-C6-C7 -87°	1.22
3	H13-O1-C2-C3 -61°; O1-C2-C3-Si4 -158°; C2-C3-C5-C6 -59°; C3-C5-C6-C7 -72°	4.03
4	H13-O1-C2-C3 70°; O1-C2-C3-Si4 -176°; C2-C3-C5-C6 -176°; C3-C5-C6-C7 75°	4.31

OCC[C@H](Br)CO

conformer	shape	relative energy (kJ/mol)
1	H8-O1-C2-C3 -74°; O1-C2-C3-C4 74°; C2-C3-C4-Br5 67°; C3-C4-C6-O7 69°; C4-C6-O7-H16 59°; hydrogen bond O1-H···O7 1.88 Å	0.00
2	H8-O1-C2-C3 -175°; O1-C2-C3-C4 77°; C2-C3-C4-Br5 71°; C3-C4-C6-O7 -54°; C4-C6-O7-H16 80°; hydrogen bond O7-H···O1 2.02 Å	0.56
3	H8-O1-C2-C3 -66°; O1-C2-C3-C4 -75°; C2-C3-C4-Br5 -175°; C3-C4-C6-O7 -75°; C4-C6-O7-H16 72°; hydrogen bond O7-H···O1 1.84 Å	5.10
4	H8-O1-C2-C3 70°; O1-C2-C3-C4 -79°; C2-C3-C4-Br5 -173°; C3-C4-C6-O7 -74°; C4-C6-O7-H16 -168°; hydrogen bond O1-H···O7 1.87 Å	9.80
5	H8-O1-C2-C3 -74°; O1-C2-C3-C4 -175°; C2-C3-C4-Br5 -67°; C3-C4-C6-O7 -177°; C4-C6-O7-H16 -60°	9.97